Relaxed molecules, computed positions (Å). Atoms in the order of the SMILES, hydrogens last

C#C[C@@H]1C=CC=CC1=O

C1: at (2.011, 2.158, -0.930)
C2: at (1.088, 1.384, -0.916)
C3: at (-0.038, 0.453, -0.848)
C4: at (-0.976, 0.852, 0.259)
C5: at (-1.318, 0.008, 1.238)
C6: at (-0.784, -1.346, 1.288)
C7: at (0.061, -1.820, 0.354)
C8: at (0.481, -0.996, -0.782)
O9: at (1.199, -1.425, -1.661)
H10: at (2.831, 2.831, -0.958)
H11: at (-0.579, 0.513, -1.800)
H12: at (-1.357, 1.864, 0.231)
H13: at (-1.995, 0.326, 2.019)
H14: at (-1.081, -1.981, 2.111)
H15: at (0.460, -2.824, 0.392)

N#CC/C=C\C(=O)COc1ccccc1

N1: at (-5.583, 0.423, 0.819)
C2: at (-4.579, -0.147, 0.780)
C3: at (-3.304, -0.860, 0.709)
C4: at (-2.518, -0.470, -0.516)
C5: at (-1.271, -0.874, -0.796)
C6: at (-0.493, -1.774, 0.074)
O7: at (-0.954, -2.311, 1.064)
C8: at (0.945, -2.076, -0.329)
O9: at (1.538, -1.091, -1.142)
C10: at (1.809, 0.116, -0.552)
C11: at (1.577, 0.402, 0.790)
C12: at (1.888, 1.673, 1.275)
C13: at (2.420, 2.643, 0.443)
C14: at (2.647, 2.343, -0.900)
C15: at (2.344, 1.086, -1.399)
H16: at (-2.729, -0.664, 1.613)
H17: at (-3.494, -1.933, 0.715)
H18: at (-3.011, 0.192, -1.214)
H19: at (-0.791, -0.520, -1.697)
H20: at (0.933, -2.986, -0.929)
H21: at (1.523, -2.271, 0.575)
H22: at (1.165, -0.334, 1.464)
H23: at (1.707, 1.892, 2.318)
H24: at (2.654, 3.624, 0.829)
H25: at (3.062, 3.090, -1.561)
H26: at (2.516, 0.833, -2.434)

C4=C5 Z: C3 and C6 on the same side

CC(=O)C/C(=N\O)[S@@](C)=O

C1: at (-2.287, -1.268, 0.767)
C2: at (-1.327, -0.428, -0.020)
O3: at (-1.540, 0.728, -0.308)
C4: at (-0.043, -1.115, -0.472)
C5: at (1.093, -0.152, -0.505)
N6: at (1.780, 0.258, -1.492)
O7: at (1.350, -0.290, -2.703)
S8: at (1.613, 0.475, 1.116)
C9: at (1.131, 2.184, 0.842)
O10: at (0.640, -0.121, 2.067)
H11: at (-3.232, -0.749, 0.878)
H12: at (-1.841, -1.447, 1.746)
H13: at (-2.435, -2.235, 0.287)
H14: at (0.190, -1.935, 0.206)
H15: at (-0.203, -1.519, -1.472)
H16: at (1.951, 0.116, -3.334)
H17: at (1.369, 2.717, 1.760)
H18: at (0.068, 2.217, 0.623)
H19: at (1.722, 2.564, 0.012)

C5=N6 E: S8 and O7 on opposite sides

C/N=C(\CCl)CC1CCC1

C1: at (-0.816, -2.632, -1.514)
N2: at (-0.545, -1.279, -1.048)
C3: at (-1.020, -0.905, 0.070)
C4: at (-1.881, -1.760, 0.969)
Cl5: at (-0.845, -2.657, 2.123)
C6: at (-0.733, 0.476, 0.595)
C7: at (0.306, 1.241, -0.187)
C8: at (1.776, 0.772, -0.124)
C9: at (2.200, 2.258, -0.090)
C10: at (0.766, 2.607, 0.368)
H11: at (-0.110, -2.873, -2.303)
H12: at (-1.820, -2.691, -1.940)
H13: at (-0.726, -3.382, -0.726)
H14: at (-2.455, -2.499, 0.419)
H15: at (-2.549, -1.147, 1.566)
H16: at (-0.414, 0.376, 1.638)
H17: at (-1.676, 1.033, 0.624)
H18: at (-0.002, 1.334, -1.228)
H19: at (1.983, 0.278, 0.827)
H20: at (2.137, 0.148, -0.936)
H21: at (2.397, 2.633, -1.092)
H22: at (3.024, 2.538, 0.562)
H23: at (0.301, 3.506, -0.033)
H24: at (0.698, 2.627, 1.457)

N2=C3 Z: C1 and C4 on the same side

Cc1ccc(CSCCl)cc1

C1: at (-0.276, -1.779, -2.979)
C2: at (-0.155, -1.217, -1.591)
C3: at (1.024, -1.370, -0.857)
C4: at (1.131, -0.878, 0.435)
C5: at (0.057, -0.220, 1.037)
C6: at (0.174, 0.336, 2.423)
S7: at (1.233, 1.809, 2.526)
C8: at (0.392, 2.855, 1.359)
Cl9: at (-1.244, 3.375, 1.886)
C10: at (-1.117, -0.059, 0.307)
C11: at (-1.220, -0.551, -0.991)
H12: at (-0.598, -2.820, -2.947)
H13: at (-1.006, -1.224, -3.566)
H14: at (0.679, -1.746, -3.501)
H15: at (1.867, -1.880, -1.306)
H16: at (2.059, -0.994, 0.982)
H17: at (0.648, -0.376, 3.099)
H18: at (-0.804, 0.590, 2.827)
H19: at (0.260, 2.350, 0.407)
H20: at (0.991, 3.751, 1.237)
H21: at (-1.954, 0.463, 0.754)
H22: at (-2.141, -0.413, -1.542)

N#C/C=C\CN

N1: at (1.176, 0.442, -2.836)
C2: at (1.248, 0.648, -1.699)
C3: at (1.359, 0.903, -0.294)
C4: at (0.397, 0.570, 0.575)
C5: at (-0.893, -0.093, 0.220)
N6: at (-1.068, -1.278, 1.060)
H7: at (2.268, 1.385, 0.032)
H8: at (0.554, 0.774, 1.626)
H9: at (-0.928, -0.291, -0.854)
H10: at (-1.706, 0.597, 0.452)
H11: at (-0.413, -1.996, 0.783)
H12: at (-1.994, -1.660, 0.934)

C3=C4 Z: C2 and C5 on the same side